## Calculated conformers (gas phase, atoms numbered as in the SMILES, hydrogens last, ±0.1 kcal/mol)

### N#CC[C@@H](C#N)CC(N)=O

{"conformer": "1", "shape": "C2-C3-C4-C5 -70°; C3-C4-C7-C8 64°; C4-C7-C8-N9 -163°; C7-C8-N9-H16 179°", "energy_above_the_lowest_kcal_per_mol": 0.00}
{"conformer": "2", "shape": "C2-C3-C4-C5 177°; C3-C4-C7-C8 -64°; C4-C7-C8-N9 -170°; C7-C8-N9-H16 -178°", "energy_above_the_lowest_kcal_per_mol": 1.45}
{"conformer": "3", "shape": "C2-C3-C4-C5 175°; C3-C4-C7-C8 -68°; C4-C7-C8-N9 -155°; C7-C8-N9-H16 -180°", "energy_above_the_lowest_kcal_per_mol": 1.49}
{"conformer": "4", "shape": "C2-C3-C4-C5 178°; C3-C4-C7-C8 171°; C4-C7-C8-N9 156°; C7-C8-N9-H16 -4°", "energy_above_the_lowest_kcal_per_mol": 1.67}
{"conformer": "5", "shape": "C2-C3-C4-C5 62°; C3-C4-C7-C8 68°; C4-C7-C8-N9 -171°; C7-C8-N9-H16 -5°", "energy_above_the_lowest_kcal_per_mol": 1.80}

### N#CC[C@@H](C#N)CCF

{"conformer": "1", "shape": "C2-C3-C4-C5 177°; C3-C4-C7-C8 177°; C4-C7-C8-F9 -60°", "energy_above_the_lowest_kcal_per_mol": 0.00}
{"conformer": "2", "shape": "C2-C3-C4-C5 -73°; C3-C4-C7-C8 54°; C4-C7-C8-F9 52°", "energy_above_the_lowest_kcal_per_mol": 0.68}
{"conformer": "3", "shape": "C2-C3-C4-C5 64°; C3-C4-C7-C8 175°; C4-C7-C8-F9 -61°", "energy_above_the_lowest_kcal_per_mol": 1.17}
{"conformer": "4", "shape": "C2-C3-C4-C5 67°; C3-C4-C7-C8 -65°; C4-C7-C8-F9 68°", "energy_above_the_lowest_kcal_per_mol": 1.42}
{"conformer": "5", "shape": "C2-C3-C4-C5 174°; C3-C4-C7-C8 176°; C4-C7-C8-F9 179°", "energy_above_the_lowest_kcal_per_mol": 1.56}

### N#CC[C@@H](C#N)CF

{"conformer": "1", "shape": "C2-C3-C4-C5 174°; C3-C4-C7-F8 -58°", "energy_above_the_lowest_kcal_per_mol": 0.00}
{"conformer": "2", "shape": "C2-C3-C4-C5 -64°; C3-C4-C7-F8 59°", "energy_above_the_lowest_kcal_per_mol": 0.19}
{"conformer": "3", "shape": "C2-C3-C4-C5 66°; C3-C4-C7-F8 61°", "energy_above_the_lowest_kcal_per_mol": 0.69}
{"conformer": "4", "shape": "C2-C3-C4-C5 176°; C3-C4-C7-F8 176°", "energy_above_the_lowest_kcal_per_mol": 1.09}
{"conformer": "5", "shape": "C2-C3-C4-C5 66°; C3-C4-C7-F8 -56°", "energy_above_the_lowest_kcal_per_mol": 1.53}

### N#CC[C@@H](C#N)Cc1ccc(Cl)cc1

{"conformer": "1", "shape": "C2-C3-C4-C5 178°; C3-C4-C7-C8 -54°; C4-C7-C8-C9 98°", "energy_above_the_lowest_kcal_per_mol": 0.00}
{"conformer": "2", "shape": "C2-C3-C4-C5 -70°; C3-C4-C7-C8 58°; C4-C7-C8-C9 -104°", "energy_above_the_lowest_kcal_per_mol": 0.86}
{"conformer": "3", "shape": "C2-C3-C4-C5 174°; C3-C4-C7-C8 173°; C4-C7-C8-C9 88°", "energy_above_the_lowest_kcal_per_mol": 1.02}
{"conformer": "4", "shape": "C2-C3-C4-C5 -67°; C3-C4-C7-C8 174°; C4-C7-C8-C9 93°", "energy_above_the_lowest_kcal_per_mol": 2.04}
{"conformer": "5", "shape": "C2-C3-C4-C5 64°; C3-C4-C7-C8 63°; C4-C7-C8-C9 70°", "energy_above_the_lowest_kcal_per_mol": 2.30}

### N#CC[C@@H](C#N)Cc1ccc([N+](=O)[O-])cc1

{"conformer": "1", "shape": "C2-C3-C4-C5 179°; C3-C4-C7-C8 -55°; C4-C7-C8-C9 98°; C10-C11-N12-O13 -179°", "energy_above_the_lowest_kcal_per_mol": 0.00}
{"conformer": "2", "shape": "C2-C3-C4-C5 -70°; C3-C4-C7-C8 58°; C4-C7-C8-C9 74°; C10-C11-N12-O13 -2°", "energy_above_the_lowest_kcal_per_mol": 0.99}
{"conformer": "3", "shape": "C2-C3-C4-C5 -68°; C3-C4-C7-C8 174°; C4-C7-C8-C9 89°; C10-C11-N12-O13 1°", "energy_above_the_lowest_kcal_per_mol": 1.87}
{"conformer": "4", "shape": "C2-C3-C4-C5 65°; C3-C4-C7-C8 -57°; C4-C7-C8-C9 99°; C10-C11-N12-O13 -2°", "energy_above_the_lowest_kcal_per_mol": 2.39}
{"conformer": "5", "shape": "C2-C3-C4-C5 65°; C3-C4-C7-C8 64°; C4-C7-C8-C9 70°; C10-C11-N12-O13 0°", "energy_above_the_lowest_kcal_per_mol": 2.62}

### N#CC[C@@H](C#N)Cc1ccccc1

{"conformer": "1", "shape": "C2-C3-C4-C5 177°; C3-C4-C7-C8 -55°; C4-C7-C8-C9 98°", "energy_above_the_lowest_kcal_per_mol": 0.00}
{"conformer": "2", "shape": "C2-C3-C4-C5 -69°; C3-C4-C7-C8 58°; C4-C7-C8-C9 74°", "energy_above_the_lowest_kcal_per_mol": 0.68}
{"conformer": "3", "shape": "C2-C3-C4-C5 174°; C3-C4-C7-C8 173°; C4-C7-C8-C9 88°", "energy_above_the_lowest_kcal_per_mol": 1.02}
{"conformer": "4", "shape": "C2-C3-C4-C5 65°; C3-C4-C7-C8 62°; C4-C7-C8-C9 71°", "energy_above_the_lowest_kcal_per_mol": 1.91}
{"conformer": "5", "shape": "C2-C3-C4-C5 65°; C3-C4-C7-C8 -54°; C4-C7-C8-C9 -79°", "energy_above_the_lowest_kcal_per_mol": 2.05}